Distorted molecules, calculated positions (bohr), relaxed positions (bohr), forces (hartree/bohr, ±0.00018) and work on the way back, half of force times distance (hartree). Atoms in the order of the SMILES, hydrogens last

C=C(C)[C@H](Cl)CCN(C)C

C1: at (-2.477, -4.915, 2.323); relaxed (-2.487, -5.018, 2.296); force (0.0199, -0.0443, 0.0035); work (0.0021)
C2: at (-0.707, -4.516, 0.579); relaxed (-0.757, -4.486, 0.538); force (-0.0173, 0.0334, -0.0071); work (0.0011)
C3: at (1.369, -6.214, -0.150); relaxed (1.308, -6.289, -0.166); force (-0.0536, -0.0634, -0.0154); work (0.0041)
C4: at (-0.852, -1.992, -0.741); relaxed (-0.828, -1.969, -0.764); force (0.0317, -0.0070, -0.0116); work (0.0004)
Cl5: at (-1.531, -2.481, -4.090); relaxed (-1.539, -2.434, -4.082); force (0.0012, 0.0002, 0.0035); work (0.0000)
C6: at (1.682, -0.504, -0.510); relaxed (1.614, -0.474, -0.530); force (-0.0364, 0.0119, 0.0024); work (0.0014)
C7: at (1.384, 2.211, -1.484); relaxed (1.374, 2.224, -1.487); force (-0.0126, -0.0090, 0.0127); work (0.0000)
N8: at (-0.592, 3.623, -0.185); relaxed (-0.609, 3.641, -0.213); force (-0.0052, 0.0026, -0.0063); work (0.0002)
C9: at (-1.144, 5.959, -1.573); relaxed (-1.109, 5.978, -1.558); force (0.0229, 0.0086, 0.0182); work (0.0006)
C10: at (0.056, 4.182, 2.411); relaxed (0.052, 4.186, 2.394); force (-0.0072, 0.0338, -0.0017); work (0.0001)
H11: at (-3.948, -3.670, 2.783); relaxed (-3.964, -3.687, 2.765); force (-0.0149, 0.0185, 0.0014); work (-0.0001)
H12: at (-2.486, -6.745, 3.289); relaxed (-2.463, -6.799, 3.296); force (-0.0004, 0.0078, 0.0004); work (-0.0002)
H13: at (1.317, -6.664, -2.199); relaxed (1.309, -6.636, -2.196); force (0.0008, 0.0083, 0.0104); work (0.0001)
H14: at (3.112, -5.556, 0.312); relaxed (3.159, -5.527, 0.327); force (0.0513, 0.0210, 0.0137); work (0.0016)
H15: at (1.055, -8.097, 0.790); relaxed (1.069, -8.082, 0.811); force (0.0069, 0.0181, -0.0059); work (0.0001)
H16: at (-2.424, -0.914, -0.103); relaxed (-2.392, -0.841, -0.056); force (-0.0082, 0.0097, 0.0070); work (0.0004)
H17: at (2.125, -0.521, 1.519); relaxed (2.158, -0.492, 1.461); force (0.0062, -0.0006, -0.0069); work (0.0003)
H18: at (3.103, -1.397, -1.642); relaxed (3.117, -1.422, -1.573); force (0.0104, -0.0087, -0.0004); work (0.0002)
H19: at (0.897, 2.187, -3.450); relaxed (0.913, 2.171, -3.494); force (-0.0038, -0.0043, -0.0118); work (0.0003)
H20: at (3.165, 3.167, -1.367); relaxed (3.215, 3.183, -1.299); force (0.0182, 0.0099, 0.0042); work (0.0007)
H21: at (-1.679, 5.509, -3.492); relaxed (-1.692, 5.553, -3.486); force (-0.0030, 0.0003, -0.0030); work (0.0000)
H22: at (-2.655, 7.006, -0.584); relaxed (-2.633, 6.999, -0.628); force (0.0070, -0.0051, -0.0076); work (0.0003)
H23: at (0.633, 7.199, -1.618); relaxed (0.558, 7.222, -1.633); force (-0.0211, -0.0097, -0.0016); work (0.0007)
H24: at (0.218, 2.507, 3.501); relaxed (0.239, 2.447, 3.474); force (0.0016, -0.0165, 0.0094); work (0.0004)
H25: at (-1.528, 5.339, 3.249); relaxed (-1.444, 5.305, 3.256); force (0.0195, -0.0105, -0.0071); work (0.0010)
H26: at (1.893, 5.253, 2.568); relaxed (1.835, 5.250, 2.546); force (-0.0138, -0.0049, -0.0002); work (0.0004)

Sum of the work: 0.0162 hartree. Energy above the relaxed shape: 0.0160 hartree

CSNC(=O)N[N+](=O)[O-]

C1: at (4.469, 1.200, 2.267); relaxed (4.508, 1.151, 2.257); force (0.0226, -0.0218, -0.0149); work (0.0010)
S2: at (2.991, 2.767, -0.378); relaxed (3.046, 2.727, -0.369); force (-0.0043, -0.0093, 0.0077); work (0.0001)
N3: at (0.115, 1.273, -0.326); relaxed (0.170, 1.335, -0.368); force (0.0288, 0.0140, -0.0039); work (0.0013)
C4: at (-0.151, -1.027, -1.310); relaxed (-0.164, -1.024, -1.293); force (0.0146, -0.0545, -0.0127); work (-0.0003)
O5: at (1.535, -2.513, -2.048); relaxed (1.457, -2.441, -2.037); force (-0.0469, 0.0419, 0.0178); work (0.0034)
N6: at (-2.742, -2.010, -1.281); relaxed (-2.680, -1.979, -1.295); force (0.0499, 0.0092, 0.0011); work (0.0017)
N7: at (-4.886, -0.632, -1.176); relaxed (-4.924, -0.670, -1.123); force (-0.0273, -0.0320, -0.0076); work (0.0009)
O8: at (-6.751, -1.776, -1.922); relaxed (-6.772, -1.806, -1.868); force (-0.0017, 0.0041, -0.0031); work (-0.0001)
O9: at (-4.892, 1.429, -0.235); relaxed (-4.901, 1.440, -0.194); force (0.0051, 0.0274, 0.0088); work (0.0003)
H10: at (3.546, 1.550, 4.031); relaxed (3.489, 1.524, 3.999); force (-0.0074, 0.0051, 0.0078); work (0.0000)
H11: at (4.609, -0.914, 1.937); relaxed (4.633, -0.864, 1.882); force (-0.0020, 0.0272, 0.0007); work (0.0006)
H12: at (6.414, 1.994, 2.330); relaxed (6.403, 1.939, 2.392); force (-0.0125, -0.0058, 0.0002); work (0.0002)
H13: at (-1.362, 2.296, 0.229); relaxed (-1.361, 2.278, 0.263); force (-0.0129, -0.0002, 0.0018); work (0.0000)
H14: at (-2.906, -3.616, -2.268); relaxed (-2.906, -3.616, -2.246); force (-0.0060, -0.0051, -0.0039); work (0.0000)

Sum of the work: 0.0093 hartree. Energy above the relaxed shape: 0.0096 hartree

COc1ncccc1C

C1: at (-3.624, -3.907, -0.038); relaxed (-3.623, -3.796, -0.020); force (-0.0180, 0.0553, 0.0117); work (0.0032)
O2: at (-2.798, -1.279, 0.570); relaxed (-2.836, -1.295, 0.589); force (-0.0187, -0.0304, -0.0049); work (0.0006)
C3: at (-0.448, -0.714, -0.089); relaxed (-0.451, -0.677, -0.068); force (0.0198, 0.0188, 0.0005); work (0.0003)
N4: at (1.034, -2.372, -1.211); relaxed (0.983, -2.374, -1.189); force (-0.0266, -0.0102, 0.0051); work (0.0007)
C5: at (3.355, -1.674, -1.826); relaxed (3.348, -1.675, -1.809); force (0.0085, 0.0121, -0.0006); work (0.0000)
C6: at (4.325, 0.662, -1.356); relaxed (4.307, 0.696, -1.331); force (-0.0037, 0.0227, 0.0190); work (0.0007)
C7: at (2.776, 2.411, -0.061); relaxed (2.737, 2.457, -0.137); force (0.0044, 0.0008, -0.0160); work (0.0005)
C8: at (0.334, 1.795, 0.519); relaxed (0.302, 1.809, 0.529); force (-0.0182, 0.0023, 0.0150); work (0.0004)
C9: at (-1.498, 3.633, 1.840); relaxed (-1.487, 3.584, 1.811); force (0.0098, -0.0092, -0.0350); work (0.0008)
H10: at (-2.429, -5.146, 0.922); relaxed (-2.433, -5.185, 0.917); force (0.0153, -0.0227, 0.0137); work (0.0004)
H11: at (-5.577, -3.897, 0.645); relaxed (-5.556, -3.931, 0.649); force (0.0077, -0.0053, -0.0016); work (0.0002)
H12: at (-3.545, -4.155, -2.022); relaxed (-3.536, -4.115, -2.048); force (0.0018, -0.0049, -0.0178); work (0.0001)
H13: at (4.494, -3.004, -2.760); relaxed (4.483, -3.106, -2.725); force (0.0105, -0.0197, -0.0105); work (0.0008)
H14: at (6.233, 1.207, -1.775); relaxed (6.218, 1.170, -1.866); force (0.0041, -0.0039, -0.0054); work (0.0003)
H15: at (3.429, 4.324, 0.259); relaxed (3.420, 4.341, 0.274); force (0.0018, -0.0017, 0.0037); work (0.0000)
H16: at (-2.132, 2.886, 3.592); relaxed (-2.108, 2.821, 3.620); force (-0.0059, -0.0073, 0.0147); work (0.0004)
H17: at (-0.546, 5.425, 2.169); relaxed (-0.587, 5.404, 2.131); force (-0.0021, 0.0008, -0.0016); work (0.0001)
H18: at (-3.169, 3.882, 0.595); relaxed (-3.177, 3.871, 0.672); force (0.0095, 0.0023, 0.0100); work (0.0003)

Sum of the work: 0.0096 hartree. Energy above the relaxed shape: 0.0097 hartree

CN(/C=C\c1ccccc1)CN

C1: at (3.462, -0.979, -5.117); relaxed (3.427, -0.995, -5.131); force (-0.0119, -0.0140, 0.0003); work (0.0003)
N2: at (2.030, -0.609, -2.790); relaxed (1.990, -0.589, -2.828); force (-0.0228, 0.0284, -0.0199); work (0.0011)
C3: at (-0.116, 1.079, -3.190); relaxed (-0.057, 1.051, -3.163); force (0.0426, -0.0354, 0.0071); work (0.0018)
C4: at (-1.606, 1.981, -1.402); relaxed (-1.609, 2.021, -1.394); force (-0.0194, 0.0144, 0.0096); work (0.0004)
C5: at (-1.453, 1.804, 1.371); relaxed (-1.463, 1.861, 1.367); force (0.0135, 0.0110, -0.0037); work (0.0003)
C6: at (-3.628, 2.233, 2.811); relaxed (-3.668, 2.170, 2.795); force (-0.0008, -0.0150, -0.0017); work (0.0005)
C7: at (-3.581, 2.085, 5.447); relaxed (-3.603, 2.122, 5.418); force (-0.0278, 0.0126, -0.0080); work (0.0007)
C8: at (-1.301, 1.749, 6.654); relaxed (-1.319, 1.796, 6.674); force (-0.0149, 0.0043, 0.0224); work (0.0005)
C9: at (0.858, 1.541, 5.255); relaxed (0.896, 1.525, 5.279); force (0.0468, -0.0069, -0.0017); work (0.0009)
C10: at (0.891, 1.567, 2.626); relaxed (0.828, 1.552, 2.658); force (-0.0240, -0.0043, 0.0065); work (0.0009)
C11: at (1.475, -2.919, -1.480); relaxed (1.455, -2.940, -1.460); force (-0.0292, -0.0096, 0.0147); work (0.0005)
N12: at (-0.326, -4.738, -2.655); relaxed (-0.273, -4.709, -2.635); force (0.0353, 0.0106, 0.0451); work (0.0015)
H13: at (4.066, 0.805, -5.846); relaxed (4.077, 0.809, -5.868); force (0.0077, 0.0111, -0.0012); work (0.0001)
H14: at (2.400, -1.897, -6.687); relaxed (2.329, -1.941, -6.616); force (0.0011, 0.0011, 0.0098); work (0.0003)
H15: at (5.064, -2.167, -4.652); relaxed (5.079, -2.147, -4.705); force (0.0052, 0.0007, -0.0031); work (0.0001)
H16: at (-0.435, 1.555, -5.123); relaxed (-0.417, 1.589, -5.111); force (-0.0030, 0.0040, -0.0105); work (0.0000)
H17: at (-3.117, 3.147, -2.163); relaxed (-3.163, 3.137, -2.123); force (-0.0018, -0.0013, 0.0056); work (0.0002)
H18: at (-5.383, 2.412, 1.773); relaxed (-5.449, 2.447, 1.826); force (-0.0017, 0.0039, 0.0041); work (0.0002)
H19: at (-5.377, 2.393, 6.502); relaxed (-5.333, 2.348, 6.481); force (0.0186, -0.0052, -0.0080); work (0.0006)
H20: at (-1.270, 1.746, 8.714); relaxed (-1.260, 1.764, 8.715); force (0.0037, -0.0021, -0.0064); work (0.0000)
H21: at (2.694, 1.297, 6.230); relaxed (2.684, 1.299, 6.241); force (-0.0140, 0.0027, -0.0055); work (0.0000)
H22: at (2.615, 1.302, 1.584); relaxed (2.555, 1.360, 1.583); force (0.0023, 0.0016, -0.0019); work (0.0000)
H23: at (3.237, -3.852, -1.228); relaxed (3.262, -3.887, -1.182); force (0.0145, -0.0111, 0.0031); work (0.0004)
H24: at (0.714, -2.459, 0.429); relaxed (0.700, -2.459, 0.385); force (0.0057, -0.0043, -0.0158); work (0.0003)
H25: at (-1.949, -3.882, -2.793); relaxed (-1.998, -3.919, -2.846); force (-0.0332, 0.0127, -0.0075); work (0.0008)
H26: at (0.307, -5.235, -4.309); relaxed (0.338, -5.261, -4.356); force (0.0074, -0.0099, -0.0336); work (0.0010)

Sum of the work: 0.0135 hartree. Energy above the relaxed shape: 0.0136 hartree

C=C(CO/C=C/F)c1cccs1

C1: at (-4.326, 0.144, 2.217); relaxed (-4.311, 0.233, 2.397); force (0.0008, 0.0028, 0.0526); work (0.0049)
C2: at (-1.933, 0.221, 1.451); relaxed (-1.998, 0.109, 1.374); force (0.0150, -0.0711, 0.0361); work (0.0021)
C3: at (-1.431, 1.825, -0.597); relaxed (-1.343, 1.800, -0.803); force (0.0671, 0.0106, -0.0814); work (0.0112)
O4: at (-0.766, 0.371, -2.948); relaxed (-0.836, 0.293, -2.970); force (-0.0201, -0.0319, 0.0323); work (0.0016)
C5: at (-0.124, 1.480, -5.097); relaxed (-0.124, 1.594, -5.053); force (-0.0197, 0.1946, 0.1283); work (0.0139)
C6: at (0.059, 4.117, -5.358); relaxed (0.116, 4.091, -5.257); force (0.0032, -0.0469, 0.0120); work (0.0013)
F7: at (0.868, 5.064, -7.606); relaxed (0.858, 5.070, -7.491); force (-0.0059, -0.0008, 0.0086); work (0.0005)
C8: at (0.331, -1.767, 2.595); relaxed (0.010, -1.536, 2.317); force (-0.0901, 0.2282, -0.2288); work (0.0726)
C9: at (2.427, -1.900, 1.300); relaxed (2.407, -1.813, 1.360); force (0.0270, 0.0483, -0.0440); work (0.0005)
C10: at (3.815, -3.339, 2.901); relaxed (3.905, -3.549, 2.752); force (0.1552, -0.0663, -0.0615); work (0.0185)
C11: at (2.754, -4.572, 4.755); relaxed (2.626, -4.569, 4.744); force (-0.0424, -0.0551, 0.0907); work (0.0021)
S12: at (-0.636, -3.267, 4.657); relaxed (-0.395, -3.429, 4.941); force (-0.0145, -0.1650, 0.2083); work (0.0412)
H13: at (-5.705, 1.487, 1.632); relaxed (-5.720, 1.496, 1.634); force (-0.0070, 0.0057, -0.0149); work (0.0001)
H14: at (-4.811, -0.639, 4.087); relaxed (-4.841, -0.908, 4.008); force (0.0007, -0.0088, -0.0150); work (0.0018)
H15: at (0.296, 2.901, -0.446); relaxed (0.331, 2.933, -0.362); force (0.0045, 0.0127, 0.0150); work (0.0009)
H16: at (-2.911, 3.019, -1.120); relaxed (-2.917, 3.076, -1.201); force (-0.0272, 0.0193, -0.0034); work (0.0008)
H17: at (0.064, 0.387, -6.440); relaxed (0.262, 0.381, -6.645); force (0.0228, -0.1099, -0.1347); work (0.0164)
H18: at (-0.168, 5.525, -3.811); relaxed (-0.217, 5.501, -3.831); force (0.0023, -0.0132, -0.0195); work (0.0003)
H19: at (2.877, -0.781, -0.476); relaxed (3.053, -0.834, -0.308); force (-0.0022, -0.0217, 0.0326); work (0.0031)
H20: at (5.847, -4.076, 2.107); relaxed (5.835, -4.017, 2.293); force (-0.0447, 0.0212, 0.0305); work (0.0037)
H21: at (3.529, -6.149, 6.230); relaxed (3.292, -5.926, 6.106); force (-0.0248, 0.0473, -0.0440); work (0.0109)

Sum of the work: 0.2085 hartree. Energy above the relaxed shape: 0.2101 hartree